## Conformers (calculated, isolated molecules, atoms numbered as in the SMILES, hydrogens last, machine-learned potential, ±0.4 kJ/mol)

### C=CC[C@](O)(OC)c1ccc(C)cc1

| conformer | shape | relative energy (kJ/mol) |
| --- | --- | --- |
| 1 | C1-C2-C3-C4 -106°; C2-C3-C4-O5 57°; C3-C4-O5-H20 -42°; C3-C4-O6-C7 176°; C3-C4-C8-C9 -105° | 0.0 |
| 2 | C1-C2-C3-C4 123°; C2-C3-C4-O5 -58°; C3-C4-O5-H20 -43°; C3-C4-O6-C7 178°; C3-C4-C8-C9 -106° | 7.3 |
| 3 | C1-C2-C3-C4 -129°; C2-C3-C4-O5 175°; C3-C4-O5-H20 172°; C3-C4-O6-C7 54°; C3-C4-C8-C9 -72° | 9.0 |
| 4 | C1-C2-C3-C4 121°; C2-C3-C4-O5 176°; C3-C4-O5-H20 -50°; C3-C4-O6-C7 175°; C3-C4-C8-C9 -95° | 9.3 |
| 5 | C1-C2-C3-C4 118°; C2-C3-C4-O5 176°; C3-C4-O5-H20 171°; C3-C4-O6-C7 56°; C3-C4-C8-C9 103° | 10.1 |

### C=CC[C@](O)(OC)c1ccc([N+](=O)[O-])cc1

| conformer | shape | relative energy (kJ/mol) |
| --- | --- | --- |
| 1 | C1-C2-C3-C4 -105°; C2-C3-C4-O5 58°; C3-C4-O5-H22 -42°; C3-C4-O6-C7 175°; C3-C4-C8-C9 76° | 0.0 |
| 2 | C1-C2-C3-C4 -121°; C2-C3-C4-O5 -61°; C3-C4-O5-H22 -55°; C3-C4-O6-C7 180°; C3-C4-C8-C9 -106° | 7.7 |
| 3 | C1-C2-C3-C4 121°; C2-C3-C4-O5 -57°; C3-C4-O5-H22 -43°; C3-C4-O6-C7 176°; C3-C4-C8-C9 -106° | 8.2 |
| 4 | C1-C2-C3-C4 -119°; C2-C3-C4-O5 -62°; C3-C4-O5-H22 179°; C3-C4-O6-C7 55°; C3-C4-C8-C9 -90° | 12.3 |

### C=CCC[C@](O)(OC)B(O)O

| conformer | shape | relative energy (kJ/mol) |
| --- | --- | --- |
| 1 | C1-C2-C3-C4 -110°; C2-C3-C4-C5 -66°; C3-C4-C5-O6 -50°; C4-C5-O6-H19 -56°; C4-C5-O7-C8 -172°; hydrogen bond O10-H···O6 2.12 Å | 0.0 |
| 2 | C1-C2-C3-C4 110°; C2-C3-C4-C5 73°; C3-C4-C5-O6 175°; C4-C5-O6-H19 176°; C4-C5-O7-C8 54°; hydrogen bond O10-H···O7 2.11 Å | 6.9 |
| 3 | C1-C2-C3-C4 -119°; C2-C3-C4-C5 -178°; C3-C4-C5-O6 -65°; C4-C5-O6-H19 163°; C4-C5-O7-C8 56°; hydrogen bond O6-H···O10 2.27 Å | 20.1 |

### C=CCC[C@](O)(OC)C(=C)C

| conformer | shape | relative energy (kJ/mol) |
| --- | --- | --- |
| 1 | C1-C2-C3-C4 112°; C2-C3-C4-C5 65°; C3-C4-C5-O6 -70°; C4-C5-O6-H19 -47°; C4-C5-O7-C8 180° | 0.0 |
| 2 | C1-C2-C3-C4 119°; C2-C3-C4-C5 174°; C3-C4-C5-O6 -69°; C4-C5-O6-H19 176°; C4-C5-O7-C8 54° | 0.6 |
| 3 | C1-C2-C3-C4 -116°; C2-C3-C4-C5 90°; C3-C4-C5-O6 -52°; C4-C5-O6-H19 -34°; C4-C5-O7-C8 180° | 2.3 |
| 4 | C1-C2-C3-C4 -96°; C2-C3-C4-C5 -51°; C3-C4-C5-O6 78°; C4-C5-O6-H19 -39°; C4-C5-O7-C8 176° | 3.1 |
| 5 | C1-C2-C3-C4 19°; C2-C3-C4-C5 85°; C3-C4-C5-O6 -46°; C4-C5-O6-H19 -33°; C4-C5-O7-C8 179° | 4.5 |

### C=CCC[C@](O)(OC)C(F)(F)F

| conformer | shape | relative energy (kJ/mol) |
| --- | --- | --- |
| 1 | C1-C2-C3-C4 119°; C2-C3-C4-C5 -69°; C3-C4-C5-O6 68°; C4-C5-O6-H20 -48°; C4-C5-O7-C8 178° | 0.0 |
| 2 | C1-C2-C3-C4 -120°; C2-C3-C4-C5 -170°; C3-C4-C5-O6 177°; C4-C5-O6-H20 177°; C4-C5-O7-C8 57° | 2.7 |
| 3 | C1-C2-C3-C4 2°; C2-C3-C4-C5 171°; C3-C4-C5-O6 -59°; C4-C5-O6-H20 -178°; C4-C5-O7-C8 54° | 8.7 |
| 4 | C1-C2-C3-C4 -118°; C2-C3-C4-C5 -176°; C3-C4-C5-O6 63°; C4-C5-O6-H20 163°; C4-C5-O7-C8 173° | 9.2 |
| 5 | C1-C2-C3-C4 -117°; C2-C3-C4-C5 -171°; C3-C4-C5-O6 -177°; C4-C5-O6-H20 -43°; C4-C5-O7-C8 178° | 9.5 |

### C=CCC[C@](O)(OC)N(C)C

| conformer | shape | relative energy (kJ/mol) |
| --- | --- | --- |
| 1 | C1-C2-C3-C4 -118°; C2-C3-C4-C5 -174°; C3-C4-C5-O6 68°; C4-C5-O6-H19 -149°; C4-C5-O7-C8 -66° | 0.0 |
| 2 | C1-C2-C3-C4 -118°; C2-C3-C4-C5 179°; C3-C4-C5-O6 59°; C4-C5-O6-H19 -54°; C4-C5-O7-C8 -179° | 1.7 |
| 3 | C1-C2-C3-C4 119°; C2-C3-C4-C5 87°; C3-C4-C5-O6 62°; C4-C5-O6-H19 161°; C4-C5-O7-C8 171° | 2.6 |
| 4 | C1-C2-C3-C4 -119°; C2-C3-C4-C5 -171°; C3-C4-C5-O6 176°; C4-C5-O6-H19 168°; C4-C5-O7-C8 57° | 4.1 |
| 5 | C1-C2-C3-C4 -117°; C2-C3-C4-C5 -169°; C3-C4-C5-O6 176°; C4-C5-O6-H19 159°; C4-C5-O7-C8 165° | 4.2 |